# Calculated bond strengths of CCC=CC(=O)N=[N+]=[N-] (isolated molecules, 298.15 K, machine-learned potential, ±0.02 eV)

{"bond": "C-C", "radicals_formed": "[CH3] (methyl radical) + [CH2]C=CC(=O)N=[N+]=[N-]", "bond_dissociation_enthalpy_ev": 3.173}
{"bond": "C-N", "radicals_formed": "CCC=C[C]=O + [N]=[N+]=[N-]", "bond_dissociation_enthalpy_ev": 3.386}
{"bond": "C-H", "radicals_formed": "C[CH]C=CC(=O)N=[N+]=[N-] + [H] (hydrogen atom)", "bond_dissociation_enthalpy_ev": 3.532}
{"bond": "C-H", "radicals_formed": "[CH2]CC=CC(=O)N=[N+]=[N-] + [H] (hydrogen atom)", "bond_dissociation_enthalpy_ev": 4.428}
{"bond": "C-C", "radicals_formed": "[CH2]C (ethyl radical) + [CH]=CC(=O)N=[N+]=[N-]", "bond_dissociation_enthalpy_ev": 4.457}
{"bond": "C-C", "radicals_formed": "[CH]=CCC + [N-]=[N+]=N[C]=O", "bond_dissociation_enthalpy_ev": 4.506}
{"bond": "C-H", "radicals_formed": "CC[C]=CC(=O)N=[N+]=[N-] + [H] (hydrogen atom)", "bond_dissociation_enthalpy_ev": 4.720}
{"bond": "C-H", "radicals_formed": "CCC=[C]C(=O)N=[N+]=[N-] + [H] (hydrogen atom)", "bond_dissociation_enthalpy_ev": 4.898}